Acidities, calculated (gas phase, 298.15 K, machine-learned potential, ±0.02 eV)

CC(CCC(N)=O)[N+](=O)[O-]:

{"ion_formed": "C[C-](CCC(N)=O)[N+](=O)[O-]", "atom": "C", "deprotonation_enthalpy_ev": 14.821}
{"ion_formed": "CC(CCC([NH-])=O)[N+](=O)[O-]", "atom": "N", "deprotonation_enthalpy_ev": 15.249}
{"ion_formed": "CC(C[CH-]C(N)=O)[N+](=O)[O-]", "atom": "C", "deprotonation_enthalpy_ev": 15.710}

Cc1ccc2c(F)c[nH]c2c1:

{"ion_formed": "Cc1ccc2c(F)c[n-]c2c1", "atom": "N", "deprotonation_enthalpy_ev": 15.014}

CP(C)CC(=O)ON=CC1CC1:

{"ion_formed": "CP(C)[CH-]C(=O)ON=CC1CC1", "atom": "C", "deprotonation_enthalpy_ev": 15.450}